# Proton affinities of CC#CC1CCC(c2ccc(C#N)cc2)C1=O (computed, isolated molecules, 298.15 K, ±0.6 kcal/mol)

{"ion_formed": "CC#CC1CCC(c2ccc(C#N)cc2)C1=[OH+]", "atom": "O", "proton_affinity_kcal_per_mol": 199.1}
{"ion_formed": "CC#CC1CCC(c2ccc(C#[NH+])cc2)C1=O", "atom": "N", "proton_affinity_kcal_per_mol": 198.3}